# Electron affinities of radicals (calculated, isolated molecules, 298.15 K, machine-learned potential, ±0.5 kcal/mol)

{"radical": "[CH2]S(=O)C1(C)OCCO1", "anion": "[CH2-]S(=O)C1(C)OCCO1", "electron_affinity_kcal_per_mol": 41.9}
{"radical": "[C]#CC(=C)C1CO1", "anion": "[C-]#CC(=C)C1CO1", "electron_affinity_kcal_per_mol": 75.6}
{"radical": "C=C(B([O])O)C1CO1", "anion": "C=C(B([O-])O)C1CO1", "electron_affinity_kcal_per_mol": 78.5}